Bonds broken and formed, computed (gas phase, 298.15 K, bond dissociation enthalpies in kJ/mol, from a machine-learned potential, ±2 kJ/mol)

Cc1ccncc1Cl + OO → Cc1c(O)cncc1Cl + O; broken C-H in Cc1ccncc1Cl 472.8, O-O in OO 209.5; formed C-O in Cc1c(O)cncc1Cl 463.2, H-O in O 496.4; ΔH 682.3 - 959.6 = -277.3 kJ/mol

COC(O)CN1CC1 + S → COC(O)CS + C1CN1; broken C-N in COC(O)CN1CC1 343.7, S-H in S 380.5; formed C-S in COC(O)CS 326.7, N-H in C1CN1 391.7; ΔH 724.2 - 718.4 = 5.8 kJ/mol

O=C(O)CCOC(=O)Cc1ccncc1 + BrBr → O=C(O)CCOC(=O)CBr + Brc1ccncc1; broken C-C in O=C(O)CCOC(=O)Cc1ccncc1 414.0, Br-Br in BrBr 192.5; formed C-Br in O=C(O)CCOC(=O)CBr 264.0, C-Br in Brc1ccncc1 339.1; ΔH 606.5 - 603.1 = 3.4 kJ/mol

CCC(C)OS(C)(=O)=O + S → CS + CCCOS(C)(=O)=O; broken C-C in CCC(C)OS(C)(=O)=O 386.0, S-H in S 380.5; formed C-S in CS 311.1, C-H in CCCOS(C)(=O)=O 417.7; ΔH 766.5 - 728.8 = 37.7 kJ/mol